Reaction thermochemistry, calculated (isolated molecules, 298.15 K, from a machine-learned potential, ±3 kJ/mol)

reaction: reaction enthalpy (kJ/mol); Gibbs energy of reaction (kJ/mol)
Cc1oc(C#N)cc1N + ClCl (chlorine) -> Cc1oc(C#N)c(Cl)c1N + Cl (hydrogen chloride): -110.7; -108.7
Cc1oc(C#N)cc1N + O[N+](=O)[O-] (nitric acid) -> Cc1oc(C#N)c([N+](=O)[O-])c1N + O (water): -105.3; -97.7